Enthalpies of isomers of C10H11FN2O2S, calculated (gas phase, 298.15 K, ±3 kJ/mol)

isomer	relative enthalpy (kJ/mol)
CSc1ccc(/C(=N/O)NC(C)=O)cc1F	36.1
CS(=O)(=O)C[C@](N)(C#N)c1ccc(F)cc1	0.0